Calculated reaction enthalpies from bond strengths (gas phase, 298.15 K, bond dissociation enthalpies in kJ/mol, ±2 kJ/mol):

CC(C)c1ccccc1F + ClCl → CC(Cl)c1ccccc1F + CCl
Broken: C-C in CC(C)c1ccccc1F 319, Cl-Cl in ClCl 242
Formed: C-Cl in CC(Cl)c1ccccc1F 299, C-Cl in CCl 350
ΔH = 561 - 649 = -88 kJ/mol

CC(C)c1ccccc1O + CCl → C + CC(CCl)c1ccccc1O
Broken: H-C in CC(C)c1ccccc1O 418, C-Cl in CCl 350
Formed: H-C in C 438, C-Cl in CC(CCl)c1ccccc1O 354
ΔH = 768 - 792 = -24 kJ/mol

CC(C)c1ccccc1S + C → Cc1ccccc1S + CCC
Broken: C-C in CC(C)c1ccccc1S 418, C-H in C 438
Formed: C-C in Cc1ccccc1S 434, C-H in CCC 412
ΔH = 856 - 846 = 10 kJ/mol

CCc1ccccc1C#N + [H][H] → C#N + CCc1ccccc1
Broken: C-C in CCc1ccccc1C#N 564, H-H in [H][H] 435
Formed: C-H in C#N 528, C-H in CCc1ccccc1 471
ΔH = 999 - 999 = 0 kJ/mol

CCc1ccccc1C(=O)OC + O → CCO + COC(=O)c1ccccc1
Broken: C-C in CCc1ccccc1C(=O)OC 423, O-H in O 496
Formed: C-O in CCO 393, C-H in COC(=O)c1ccccc1 476
ΔH = 919 - 869 = 50 kJ/mol